Isomers, calculated (gas phase, 298.15 K, ±1.9 kJ/mol):

C6H11N3O

| isomer | ΔH relative to the lowest isomer listed (kJ/mol) |
| --- | --- |
| N#CC[C@H](CN)CC(N)=O | 0 |
| CC(=O)N[C@H](CN)CC#N | 15 |
| N#CCCN(C=O)CCN | 67 |
| CN(C)C[C@H](C#N)C(N)=O | 68 |

C7H6FNS

| isomer | ΔH relative to the lowest isomer listed (kJ/mol) |
| --- | --- |
| N#CCc1ccc(CF)s1 | 0 |
| N#C[C@H](F)Cc1cccs1 | 4 |
| F/C=C/C=N/c1cccs1 | 67 |
| F/N=C/C=C/c1cccs1 | 186 |